Isomers of C15H22ClN5O3, computed (gas phase, 298.15 K, ±1.4 kJ/mol)

| isomer | enthalpy above the lowest of these (kJ/mol) |
| --- | --- |
| Nc1nc(NO)c(Cl)c(NC(=O)[C@H]2CC[C@H]3CCCCO[C@H]3C2)n1 | 16.0 |
| Nc1nc(NO)c(Cl)c(NC(=O)[C@H]2CC[C@@H]3CCCCO[C@@H]3C2)n1 | 15.8 |
| Nc1nc(NO)c(Cl)c(NC(=O)[C@H]2CC[C@H]3CCCCO[C@@H]3C2)n1 | 8.7 |
| Nc1nc(NO)c(Cl)c(NC(=O)[C@H]2CC[C@@H]3CCCCO[C@H]3C2)n1 | 0.0 |